Computed reaction enthalpies from bond strengths (gas phase, 298.15 K, bond dissociation enthalpies in kJ/mol, ±3 kJ/mol)

CC(=O)Oc1cnccc1S(C)(=O)=O + N -> CC(=O)ON + CS(=O)(=O)c1ccncc1
Broken: O-C in CC(=O)Oc1cnccc1S(C)(=O)=O 424.8, N-H in N 448.6
Formed: O-N in CC(=O)ON 238.4, C-H in CS(=O)(=O)c1ccncc1 480.3
ΔH = 873.4 - 718.7 = 154.7 kJ/mol